Computed conformers (gas phase, atoms numbered as in the SMILES, hydrogens last, from a machine-learned potential, ±0.1 kcal/mol)

CC[C@]12CCSC[C@@H]1NCCC[C@@H](C#Cc1ccon1)C2:

conformer: shape, energy above the lowest (kcal/mol)
- 1: C1-C2-C3-C4 -64°; C2 on C3 axial; C21 on C3 equatorial; N9 on C8 equatorial, 0.00
- 2: C1-C2-C3-C4 -65°; C2 on C3 axial; C21 on C3 equatorial; N9 on C8 equatorial, 0.16
- 3: C1-C2-C3-C4 -157°; C2 on C3 axial; C21 on C3 equatorial; N9 on C8 equatorial, 3.25
- 4: C1-C2-C3-C4 -158°; C2 on C3 axial; C21 on C3 equatorial; N9 on C8 equatorial, 3.25
- 5: C1-C2-C3-C4 75°; C2 on C3 axial; C21 on C3 equatorial; N9 on C8 equatorial, 4.38

NCC[C@H](c1ccccc1)[C@H]1C[C@H]2C[C@H](C(F)(F)F)C[C@H]21:

- 1: H22-N1-C2-C3 170°; N1-C2-C3-C4 -63°; C2-C3-C4-C5 -65°; C3-C4-C5-C6 -66°; C3-C4-C11-C12 -177°, 0.00
- 2: H22-N1-C2-C3 -65°; N1-C2-C3-C4 -178°; C2-C3-C4-C5 -65°; C3-C4-C5-C6 -61°; C3-C4-C11-C12 -177°, 0.99
- 3: H22-N1-C2-C3 -179°; N1-C2-C3-C4 67°; C2-C3-C4-C5 -168°; C3-C4-C5-C6 -66°; C3-C4-C11-C12 169°, 1.69
- 4: H22-N1-C2-C3 173°; N1-C2-C3-C4 -63°; C2-C3-C4-C5 -64°; C3-C4-C5-C6 -63°; C3-C4-C11-C12 -172°, 2.70
- 5: H22-N1-C2-C3 60°; N1-C2-C3-C4 -178°; C2-C3-C4-C5 63°; C3-C4-C5-C6 -94°; C3-C4-C11-C12 -177°, 2.79

NCC[C@H](c1ccccc1)[C@H]1C[C@@H]2C[C@H](C(F)(F)F)C[C@@H]21:

- 1: H22-N1-C2-C3 175°; N1-C2-C3-C4 81°; C2-C3-C4-C5 -63°; C3-C4-C5-C6 -60°; C3-C4-C11-C12 -172°, 0.00
- 2: H22-N1-C2-C3 56°; N1-C2-C3-C4 -179°; C2-C3-C4-C5 -63°; C3-C4-C5-C6 -63°; C3-C4-C11-C12 -173°, 0.54
- 3: H22-N1-C2-C3 -53°; N1-C2-C3-C4 -60°; C2-C3-C4-C5 -57°; C3-C4-C5-C6 -43°; C3-C4-C11-C12 66°, 0.88
- 4: H22-N1-C2-C3 -168°; N1-C2-C3-C4 -55°; C2-C3-C4-C5 -53°; C3-C4-C5-C6 -42°; C3-C4-C11-C12 75°, 0.96
- 5: H22-N1-C2-C3 77°; N1-C2-C3-C4 -58°; C2-C3-C4-C5 -56°; C3-C4-C5-C6 -55°; C3-C4-C11-C12 -56°, 0.97

NCC[C@H](c1ccccc1)[C@H]1C[C@@H]2C[C@@H](C(F)(F)F)C[C@H]21:

- 1: H22-N1-C2-C3 -70°; N1-C2-C3-C4 -63°; C2-C3-C4-C5 -65°; C3-C4-C5-C6 -65°; C3-C4-C11-C12 -174°, 0.00
- 2: H22-N1-C2-C3 67°; N1-C2-C3-C4 -179°; C2-C3-C4-C5 -61°; C3-C4-C5-C6 122°; C3-C4-C11-C12 -173°, 0.81
- 3: H22-N1-C2-C3 -59°; N1-C2-C3-C4 72°; C2-C3-C4-C5 -69°; C3-C4-C5-C6 120°; C3-C4-C11-C12 -174°, 1.58
- 4: H22-N1-C2-C3 -57°; N1-C2-C3-C4 179°; C2-C3-C4-C5 -177°; C3-C4-C5-C6 -66°; C3-C4-C11-C12 171°, 2.46
- 5: H22-N1-C2-C3 60°; N1-C2-C3-C4 -179°; C2-C3-C4-C5 63°; C3-C4-C5-C6 -90°; C3-C4-C11-C12 -170°, 2.74

NCc1cc2c(cn1)CCO2:

- 1: H12-N1-C2-C3 -63°; N1-C2-C3-C4 131°, 0.00
- 2: H12-N1-C2-C3 -63°; N1-C2-C3-C4 -78°, 1.29
- 3: H12-N1-C2-C3 -179°; N1-C2-C3-C4 -71°, 2.98

CC(=O)O[C@H]1CC[C@H](Cl)C1:

- 1: C1-C2-O4-C5 -179°; C2-O4-C5-C6 171°, 0.00
- 2: C1-C2-O4-C5 -180°; C2-O4-C5-C6 78°, 0.41
- 3: C1-C2-O4-C5 -180°; C2-O4-C5-C6 164°, 0.64
- 4: C1-C2-O4-C5 180°; C2-O4-C5-C6 -57°, 1.25
- 5: C1-C2-O4-C5 180°; C2-O4-C5-C6 -66°, 2.04